## Calculated reaction thermochemistry (isolated molecules, 298.15 K, from a machine-learned potential, ±0.7 kcal/mol)

| reaction | ΔH (kcal/mol) | ΔG (kcal/mol) |
| --- | --- | --- |
| C=CC(Cc1ccccc1)OC=CCC(C)=O + ClCl (chlorine) ⇌ C=CC(Cl)(Cc1ccccc1)OC=CCC(C)=O + Cl (hydrogen chloride) | -30.8 | -29.4 |
| C=CC(Cc1ccccc1)OC=CCC(C)=O + CO (methanol) ⇌ C=CC(Cc1ccccc1)OC=CCC(C)(O)OC | -8.0 | 5.8 |
| C=CC(Cl)OC=CCCl + [H][H] (hydrogen) ⇌ C=CC(Cl)OCCCCl | -28.9 | -20.2 |
| C=CC(Cl)OC=CCCl + BrBr (bromine) ⇌ ClCC=COC(Cl)C(Br)CBr | -27.6 | -15.4 |
| C=CC(Cl)OC=CCc1ccccc1 + C=CC=C (1,3-butadiene) ⇌ C=CC(Cl)OC1CC=CCC1Cc1ccccc1 | -41.2 | -25.8 |
| C=CC(Cl)OC=CCc1ccccc1 + ClCl (chlorine) ⇌ C=CC(Cl)OC=CCc1ccccc1Cl + Cl (hydrogen chloride) | -29.3 | -28.3 |
| C=CC(F)OC=CCC(=O)O + BrBr (bromine) ⇌ C=CC(F)OC(Br)C(Br)CC(=O)O | -27.2 | -14.8 |
| C=CC(F)OC=CCC(=O)O + Cl (hydrogen chloride) ⇌ C=CC(F)OC(Cl)CCC(=O)O | -17.9 | -6.4 |
| C=CC(F)OC=COC(C)=O + O (water) ⇌ C=CC(F)OC(O)COC(C)=O | -20.0 | -7.4 |
| C=CC(F)OC=COC(C)=O + O (water) ⇌ CC(=O)OC=COC(F)CCO | -12.1 | 0.8 |
| C=CC(O)OC=CF + C=CC=C (1,3-butadiene) ⇌ OC(OC=CF)C1CC=CCC1 | -41.5 | -26.1 |
| C=CC(O)OC=CF + C (methane) ⇌ C=CC (propene) + OCOC=CF | 5.7 | 4.3 |
| C=CC(OC)OC=CC(C)=O + [H][H] (hydrogen) ⇌ C=CC(OC)OCCC(C)=O | -22.9 | -14.1 |
| C=CC(OC)OC=CC(C)=O + CN (methylamine) ⇌ C=CC(OC)OC=CC(C)=NC + O (water) | 0.8 | 1.7 |
| C=CC(OC)OC=CC(F)F + [H][H] (hydrogen) ⇌ C=CC(OC)OCCC(F)F | -27.7 | -18.3 |
| C=CC(OC)OC=CC(F)F + C (methane) ⇌ C=COC(C=C)OC + CC(F)F | 2.3 | 0.1 |
| C=CC(OC)OC=Cc1ccc(C(F)(F)F)cc1 + C (methane) ⇌ C=CC(OC)OC=Cc1ccc(C)cc1 + FC(F)F (fluoroform) | 7.1 | 4.1 |
| C=CC(OC)OC=Cc1ccc(C(F)(F)F)cc1 + O (water) ⇌ COC(CCO)OC=Cc1ccc(C(F)(F)F)cc1 | -9.2 | 2.0 |
| C=CC(OC=CB(O)O)C(=C)C + [H][H] (hydrogen) ⇌ C=CC(OCCB(O)O)C(=C)C | -23.2 | -14.7 |
| C=CC(OC=CB(O)O)C(=C)C + Br (hydrogen bromide) ⇌ C=C(C)C(OC=CB(O)O)C(C)Br | -18.2 | -7.5 |
| C=CC(OC=CB(O)O)[N+](=O)[O-] + BrBr (bromine) ⇌ O=[N+]([O-])C(OC=CB(O)O)C(Br)CBr | -24.3 | -12.6 |
| C=CC(OC=CB(O)O)[N+](=O)[O-] + O (water) ⇌ O=[N+]([O-])C(CCO)OC=CB(O)O | -10.6 | 0.1 |
| C=CC(OC=CBr)C(C)=O + ClCl (chlorine) ⇌ C=CC(OC=CBr)C(=O)CCl + Cl (hydrogen chloride) | -23.7 | -22.8 |
| C=CC(OC=CBr)C(C)=O + Cl (hydrogen chloride) ⇌ C=CC(OC=CCl)C(C)=O + Br (hydrogen bromide) | 1.8 | 1.7 |